# Bonds broken and formed (computed, isolated molecules, 298.15 K, bond dissociation enthalpies in kJ/mol, machine-learned potential, ±2 kJ/mol)

COC(C)(O)C(C)(C)C + [H][H] (hydrogen) → C (methane) + COC(O)C(C)(C)C
Broken: C-C in COC(C)(O)C(C)(C)C 362, H-H in [H][H] (hydrogen) 435
Formed: C-H in C (methane) 438, C-H in COC(O)C(C)(C)C 405
ΔH = 797 - 843 = -46 kJ/mol

COC(C)(O)C(C)=O + F (hydrogen fluoride) → CC(=O)F + COC(C)O
Broken: C-C in COC(C)(O)C(C)=O 339, F-H in F (hydrogen fluoride) 570
Formed: C-F in CC(=O)F 509, C-H in COC(C)O 403
ΔH = 909 - 912 = -3 kJ/mol

COC(C)(O)C1CO1 + ClCl (chlorine) → COC(O)(CCl)C1CO1 + Cl (hydrogen chloride)
Broken: C-H in COC(C)(O)C1CO1 431, Cl-Cl in ClCl (chlorine) 242
Formed: C-Cl in COC(O)(CCl)C1CO1 350, H-Cl in Cl (hydrogen chloride) 431
ΔH = 673 - 781 = -108 kJ/mol